## Geometry and vibrations of CCSC(=O)CB(O)O, C4H9BO3S, computed (gas phase, Å, at the energy minimum)

Vibrational wavenumbers, cm⁻¹: 36, 64, 78, 94, 171, 220, 272, 288, 341, 361, 432, 481, 524, 569, 613, 688, 750, 756, 770, 818, 878, 995, 1035, 1036, 1072, 1089, 1113, 1145, 1267, 1290, 1308, 1380, 1416, 1442, 1460, 1463, 1500, 1509, 1699, 3035, 3045, 3073, 3118, 3119, 3126, 3144, 3715, 3850
Zero-point energy: 369 kJ/mol
Entropy at 298.15 K (vibrations below 60 cm^-1 counted as 60): 427.1 J/(mol K)
Rotational constants (GHz): 3.418, 0.642, 0.576

18
CCSC(=O)CB(O)O C4H9BO3S
H 3.2263 -1.5548 0.9529
H 1.3339 -1.3431 -1.4558
H -1.1729 1.0757 1.7632
H 2.8363 -2.8785 -0.1506
C 2.4613 -1.9553 0.2903
O -3.0220 0.4326 -0.5611
H -2.4731 -0.3614 -0.5042
S 1.5258 0.6189 -0.1543
C -0.9743 1.3390 0.7189
H 1.5787 -2.1921 0.8803
O -0.6267 -0.8834 -0.0933
C 2.1155 -0.9603 -0.8029
H 2.9842 -0.7101 -1.4094
C -0.1594 0.2140 0.1502
H -0.4189 2.2748 0.7260
B -2.3911 1.4848 0.0128
O -2.9798 2.7100 0.0278
H -3.8437 2.6892 -0.3907